## Calculated isomers (gas phase, 298.15 K)

### C6H7F2NO3S (±0.2 kcal/mol)

| isomer | enthalpy above the lowest of these (kcal/mol) |
| --- | --- |
| C[S@](=O)[C@@H]1C(=O)NC(=O)[C@H]1C(F)F | 0.0 |
| C[S@](=O)[C@H]1C(=O)NC(=O)[C@@H]1C(F)F | 0.3 |
| C[S@](=O)[C@H]1C(=O)NC(=O)[C@H]1C(F)F | 4.2 |
| C[S@](=O)[C@@H]1C(=O)NC(=O)[C@@H]1C(F)F | 5.2 |

### C5H7NO2 (±0.4 kcal/mol)

| isomer | enthalpy above the lowest of these (kcal/mol) |
| --- | --- |
| CCC(=O)OCC#N | 0.0 |
| NC(=O)C=C=CCO | 25.2 |
| C#CCNC(=O)OC | 29.4 |
| C#CCOC(=O)NC | 29.7 |
| C=C(C)/C=C/[N+](=O)[O-] | 78.1 |
| CCC=C=C[N+](=O)[O-] | 96.1 |

### C8H21BSi (±0.5 kcal/mol)

| isomer | enthalpy above the lowest of these (kcal/mol) |
| --- | --- |
| CC(C)(C)BC[Si](C)(C)C | 0.0 |
| CC(C)(C)CB[Si](C)(C)C | 20.0 |

### C9H12O2 (±0.2 kcal/mol)

| isomer | enthalpy above the lowest of these (kcal/mol) |
| --- | --- |
| C/C=C/C=C/C=C\OC(C)=O | 0.0 |
| C/C=C/C=C/C=C/OC(C)=O | 0.2 |
| C/C=C/C=C\C=C/OC(C)=O | 1.4 |
| C/C=C/C=C\C=C\OC(C)=O | 1.5 |

### C7H13NO (±0.4 kcal/mol)

| isomer | enthalpy above the lowest of these (kcal/mol) |
| --- | --- |
| CC1CCN(C=O)CC1 | 0.0 |
| C1C[C@H]2CCO[C@H]2CN1 | 20.3 |
| C=CC[C@H](C=O)CCN | 32.8 |

### C8H7N3O3S (±0.7 kcal/mol)

| isomer | enthalpy above the lowest of these (kcal/mol) |
| --- | --- |
| NNc1ccc(C(=O)Oc2ncco2)s1 | 0.0 |
| O=S(=O)(Nc1cnon1)c1ccccc1 | 24.2 |

### C12H16N4O2 (±0.3 kcal/mol)

| isomer | enthalpy above the lowest of these (kcal/mol) |
| --- | --- |
| c1cnc(O[C@H]2C[C@H]3[C@H]4CNCC[C@H]4[C@H]3O2)nn1 | 0.0 |
| c1cnc(O[C@H]2C[C@H]3[C@@H]4CNCC[C@H]4[C@H]3O2)nn1 | 4.6 |
| c1cnc(O[C@H]2C[C@H]3[C@H]4CNCC[C@H]4[C@@H]3O2)nn1 | 22.5 |
| c1cnc(O[C@H]2C[C@H]3[C@H]4CNCC[C@@H]4[C@@H]3O2)nn1 | 57.5 |

### C7H12FNO2S (±0.2 kcal/mol)

| isomer | enthalpy above the lowest of these (kcal/mol) |
| --- | --- |
| C[C@H]1C[C@H](C(N)=O)S[C@@H](CF)O1 | 0.0 |
| C[C@H]1C[C@@H](C(N)=O)S[C@@H](CF)O1 | 1.5 |
| C[C@H]1C[C@H](C(N)=O)S[C@H](CF)O1 | 3.5 |
| C[C@H]1C[C@@H](C(N)=O)S[C@H](CF)O1 | 3.8 |